## Bond lengths and angles of FC/N=C/C=C\Oc1ccccc1, calculated (gas phase, atoms numbered as in the SMILES, hydrogens last)

bond: length (Å)
F1-C2: 1.391
C2-N3: 1.420
N3=C4: 1.277
C4-C5: 1.451
C5=C6: 1.338
C6-O7: 1.361
O7-C8: 1.377
C8:C9: 1.389
C9:C10: 1.393
C10:C11: 1.389
C11:C12: 1.393
C12:C13: 1.388
C13:C8: 1.390
C2-H14: 1.089
C2-H15: 1.089
C4-H16: 1.087
C5-H17: 1.079
C6-H18: 1.083
C9-H19: 1.081
C10-H20: 1.081
C11-H21: 1.080
C12-H22: 1.081
C13-H23: 1.080

angle: value (degrees)
F1-C2-N3: 114.8
C2-N3-C4: 119.2
N3-C4-C5: 119.9
C4-C5-C6: 123.6
C5-C6-O7: 121.7
C6-O7-C8: 117.2
O7-C8-C9: 122.4
O7-C8-C13: 116.5
C9-C8-C13: 121.1
C8-C9-C10: 119.0
C9-C10-C11: 120.6
C10-C11-C12: 119.6
C11-C12-C13: 120.4
C12-C13-C8: 119.3